## Calculated reaction enthalpies from bond strengths (gas phase, 298.15 K, bond dissociation enthalpies in kcal/mol, machine-learned potential, ±0.7 kcal/mol)

O=C(CCC(=O)c1ccncc1)c1ccccc1 + chlorine, ClCl → O=C(CCl)c1ccccc1 + O=C(CCl)c1ccncc1; broken C-C in O=C(CCC(=O)c1ccncc1)c1ccccc1 80.3, Cl-Cl in chlorine, ClCl 57.8; formed C-Cl in O=C(CCl)c1ccccc1 75.6, C-Cl in O=C(CCl)c1ccncc1 74.9; ΔH 138.1 - 150.5 = -12.4 kcal/mol